Calculated positions (Å), relaxed positions (Å), forces (eV/Å, ±0.009) and work on the way back, half of force times distance (eV), distorted molecules. Atoms in the order of the SMILES, hydrogens last

COC(=O)[C@H]1C=C[C@@H](C(=O)O)C=C1

atom,x (Å),y (Å),z (Å),x0 (Å),y0 (Å),z0 (Å),Fx (eV/Å),Fy (eV/Å),Fz (eV/Å),work (eV)
C1,0.35,-2.95,-2.30,0.38,-2.94,-2.29,1.88,0.10,2.62,0.04
O2,-0.25,-1.66,-2.16,-0.25,-1.65,-2.18,-0.14,0.10,-0.26,0.00
C3,0.06,-1.01,-1.04,0.03,-0.98,-1.07,-2.20,1.54,-1.98,0.09
O4,0.75,-1.43,-0.18,0.76,-1.41,-0.20,1.58,-0.86,1.73,-0.02
C5,-0.67,0.36,-1.00,-0.66,0.37,-0.99,2.41,-0.16,1.21,0.02
C6,-1.60,0.30,0.13,-1.62,0.33,0.16,-1.51,0.22,1.56,0.04
C7,-1.37,0.90,1.32,-1.37,0.91,1.33,0.50,-0.14,-1.00,-0.01
C8,-0.11,1.69,1.57,-0.12,1.70,1.61,-0.68,1.63,2.53,0.06
C9,0.76,0.97,2.63,0.77,0.98,2.63,0.95,1.61,2.30,0.01
O10,1.03,1.46,3.74,0.99,1.44,3.72,-0.97,-0.95,-2.58,0.05
O11,1.29,-0.17,2.27,1.28,-0.20,2.26,0.12,-0.45,0.02,0.01
C12,0.65,2.05,0.36,0.64,2.01,0.35,-0.58,-0.74,0.93,0.01
C13,0.39,1.45,-0.76,0.39,1.43,-0.82,0.08,-0.86,-3.32,0.11
H14,1.46,-2.82,-2.29,1.46,-2.82,-2.28,-0.95,-0.24,0.12,0.00
H15,0.08,-3.37,-3.21,0.03,-3.35,-3.23,-0.86,-0.55,-1.56,0.03
H16,0.06,-3.59,-1.43,0.08,-3.56,-1.45,0.27,0.49,-0.91,0.02
H17,-1.18,0.50,-1.91,-1.20,0.52,-1.93,-0.53,0.20,-1.17,0.02
H18,-2.55,-0.23,0.01,-2.54,-0.23,0.02,0.37,0.06,-0.06,0.00
H19,-2.08,0.81,2.13,-2.08,0.83,2.14,0.03,0.01,-0.01,0.00
H20,-0.36,2.66,2.11,-0.39,2.63,2.11,0.03,-1.28,-0.58,0.02
H21,1.03,-0.44,1.38,1.02,-0.47,1.36,-0.04,-0.23,-0.26,0.01
H22,1.40,2.78,0.43,1.43,2.75,0.43,0.71,0.68,0.13,0.00
H23,0.98,1.72,-1.66,0.97,1.70,-1.69,-0.47,-0.18,0.57,0.00

Sum of the work: 0.52 eV. Energy above the relaxed shape: 0.52 eV

CP(C)[C@@H]1C=C1CC#N

atom,x (Å),y (Å),z (Å),x0 (Å),y0 (Å),z0 (Å),Fx (eV/Å),Fy (eV/Å),Fz (eV/Å),work (eV)
C1,-0.34,0.34,-2.21,-0.51,0.44,-2.27,-13.56,-14.62,-0.85,0.45
P2,-1.27,0.15,-0.52,-1.31,0.15,-0.64,-1.17,2.69,-3.26,0.22
C3,-2.18,-1.27,-0.92,-2.22,-1.39,-1.05,-3.18,-1.15,-3.45,0.36
C4,0.02,-0.56,0.29,0.12,-0.59,0.23,-0.32,-7.18,-8.81,0.36
C5,0.07,-0.67,1.72,0.14,-0.69,1.75,-10.67,-13.74,13.32,-0.04
C6,0.71,0.08,1.16,0.91,0.21,1.23,16.51,17.91,0.71,2.84
C7,1.88,1.52,1.47,1.87,1.32,1.36,7.10,-15.98,-2.65,1.71
C8,2.29,1.66,2.64,2.22,1.59,2.76,3.99,1.01,16.88,0.84
N9,2.61,1.64,3.84,2.49,1.79,3.87,-1.55,0.32,-6.62,0.02
H10,0.13,1.04,-2.29,0.20,1.26,-2.19,9.77,13.83,-1.51,1.79
H11,-1.50,0.66,-3.07,-1.27,0.72,-3.00,3.39,-0.96,2.31,0.44
H12,0.09,-0.65,-2.70,0.01,-0.45,-2.64,-0.81,2.01,1.26,0.27
H13,-2.97,-1.05,-1.79,-3.03,-1.16,-1.75,1.33,-0.04,2.00,0.00
H14,-1.63,-2.04,-1.43,-1.57,-2.14,-1.51,1.07,-0.46,-0.18,0.06
H15,-2.72,-1.81,-0.17,-2.66,-1.81,-0.15,-0.38,0.21,0.90,0.00
H16,0.66,-1.35,-0.43,0.65,-1.37,-0.33,-1.60,1.37,1.61,0.07
H17,-0.40,-1.33,2.62,-0.27,-1.19,2.60,1.46,2.11,-2.63,0.27
H18,2.85,0.99,0.87,2.79,1.10,0.81,-2.51,1.68,0.98,0.14
H19,1.41,1.99,0.96,1.45,2.23,0.92,-8.85,10.99,-10.02,1.34

Sum of the work: 11.13 eV. Energy above the relaxed shape: 11.43 eV

CO[C@@H]1C[C@@H]1/C=C\S

atom,x (Å),y (Å),z (Å),x0 (Å),y0 (Å),z0 (Å),Fx (eV/Å),Fy (eV/Å),Fz (eV/Å),work (eV)
C1,1.24,-0.77,-1.92,1.23,-0.84,-1.89,-1.25,-1.77,1.40,0.09
O2,1.53,-1.20,-0.47,1.52,-1.13,-0.54,-0.42,2.33,-1.51,0.14
C3,1.54,-0.03,0.38,1.48,0.02,0.24,-0.43,0.93,-3.62,0.29
C4,1.21,-0.22,1.76,1.17,-0.16,1.68,-1.48,1.26,-0.99,0.11
C5,0.16,0.60,0.74,0.14,0.49,0.77,0.04,-3.95,0.70,0.23
C6,-1.11,-0.25,0.43,-1.08,-0.26,0.44,1.03,-0.05,-0.01,0.02
C7,-2.33,0.28,0.13,-2.27,0.28,0.16,1.38,0.02,0.25,0.05
S8,-2.56,2.13,0.10,-2.54,2.02,0.07,3.32,-1.80,-0.68,0.14
H9,0.19,-0.33,-2.04,0.23,-0.42,-1.99,1.31,-0.68,0.54,0.07
H10,1.94,-0.02,-2.30,1.95,-0.14,-2.31,0.35,-0.28,0.26,0.02
H11,1.29,-1.77,-2.47,1.28,-1.78,-2.43,0.13,1.57,0.55,0.00
H12,2.26,0.75,0.01,2.19,0.79,-0.05,-0.32,-0.90,0.71,-0.03
H13,0.91,-1.23,1.96,0.96,-1.18,1.99,-0.09,0.01,0.79,0.01
H14,1.64,0.51,2.40,1.68,0.45,2.40,0.38,-0.36,0.99,0.02
H15,0.06,1.65,0.92,0.02,1.56,0.88,0.04,0.23,-0.04,-0.01
H16,-0.97,-1.41,0.42,-1.00,-1.34,0.41,-0.27,2.40,-0.05,0.09
H17,-3.10,-0.46,-0.12,-3.12,-0.34,-0.07,-0.04,1.07,0.11,0.07
H18,-3.76,1.99,0.31,-3.86,1.97,0.24,-3.69,-0.03,0.60,0.16

Sum of the work: 1.45 eV. Energy above the relaxed shape: 1.50 eV